Computed deprotonation enthalpies (gas phase, 298.15 K, ±0.5 kcal/mol)

**CN(C)COC(=O)NCO**

ion formed: atom | deprotonation enthalpy (kcal/mol)
- CN(C)COC(=O)[N-]CO: N | 353.5
- CN(C)COC(=O)NC[O-]: O | 363.9

**CN(C)COC(=O)NCS**

- CN(C)COC(=O)NC[S-]: S | 343.0
- CN(C)COC(=O)[N-]CS: N | 351.2